Conformers, calculated (gas phase, atoms numbered as in the SMILES, hydrogens last, from a machine-learned potential, ±0.1 kcal/mol)

F[C@@H]1CCC[C@@H](Br)N1

{"conformer": "1", "shape": "F1 on C2 axial; Br7 on C6 equatorial", "delta_e_kcal_per_mol": 0.00}
{"conformer": "2", "shape": "differs in other angles", "delta_e_kcal_per_mol": 1.59}
{"conformer": "3", "shape": "F1 on C2 axial; Br7 on C6 equatorial", "delta_e_kcal_per_mol": 5.34}
{"conformer": "4", "shape": "F1 on C2 equatorial; Br7 on C6 axial", "delta_e_kcal_per_mol": 5.80}
{"conformer": "5", "shape": "differs in other angles", "delta_e_kcal_per_mol": 6.25}

F[C@@H]1CCC[C@H](Br)N1

{"conformer": "1", "shape": "F1 on C2 axial; Br7 on C6 axial", "delta_e_kcal_per_mol": 0.00}
{"conformer": "2", "shape": "F1 on C2 equatorial; Br7 on C6 equatorial", "delta_e_kcal_per_mol": 6.58}
{"conformer": "3", "shape": "differs in other angles", "delta_e_kcal_per_mol": 8.72}

O[C@@H](c1n[nH]c2cc3c(cc12)CCC3)[C@@H]1CCOCN1

{"conformer": "1", "shape": "H21-O1-C2-C3 -18°; O1-C2-C3-N4 23°; O1-C2-C15-C16 -62°; C2 on C15 equatorial; hydrogen bond O1-H···N4 2.11 Å", "delta_e_kcal_per_mol": 0.00}
{"conformer": "2", "shape": "H21-O1-C2-C3 -155°; O1-C2-C3-N4 115°; O1-C2-C15-C16 173°; C2 on C15 equatorial; hydrogen bond O1-H···N20 2.09 Å", "delta_e_kcal_per_mol": 0.67}
{"conformer": "3", "shape": "H21-O1-C2-C3 -155°; O1-C2-C3-N4 102°; O1-C2-C15-C16 174°; C2 on C15 equatorial; hydrogen bond O1-H···N20 2.11 Å", "delta_e_kcal_per_mol": 0.73}
{"conformer": "4", "shape": "H21-O1-C2-C3 57°; O1-C2-C3-N4 -151°; O1-C2-C15-C16 -66°; C2 on C15 equatorial", "delta_e_kcal_per_mol": 1.35}
{"conformer": "5", "shape": "H21-O1-C2-C3 173°; O1-C2-C3-N4 -159°; O1-C2-C15-C16 -66°; C2 on C15 equatorial", "delta_e_kcal_per_mol": 2.21}

CP(C)[C@@H]1[C@@H](N)NCN1CC(F)(F)C(C)(C)C

{"conformer": "1", "shape": "C1-P2-C4-C5 -55°; C4-C5-N6-H26 175°; C8-N9-C10-C11 -73°; N9-C10-C11-F12 180°; C10-C11-C14-C15 -48°", "delta_e_kcal_per_mol": 0.00}
{"conformer": "2", "shape": "C1-P2-C4-C5 31°; C4-C5-N6-H26 56°; C8-N9-C10-C11 -71°; N9-C10-C11-F12 66°; C10-C11-C14-C15 72°", "delta_e_kcal_per_mol": 3.11}
{"conformer": "3", "shape": "C1-P2-C4-C5 -58°; C4-C5-N6-H26 -53°; C8-N9-C10-C11 -71°; N9-C10-C11-F12 68°; C10-C11-C14-C15 -48°", "delta_e_kcal_per_mol": 3.99}
{"conformer": "4", "shape": "C1-P2-C4-C5 -65°; C4-C5-N6-H26 56°; C8-N9-C10-C11 -79°; N9-C10-C11-F12 -58°; C10-C11-C14-C15 178°", "delta_e_kcal_per_mol": 4.72}
{"conformer": "5", "shape": "C1-P2-C4-C5 69°; C4-C5-N6-H26 -75°; C8-N9-C10-C11 -75°; N9-C10-C11-F12 -47°; C10-C11-C14-C15 -175°", "delta_e_kcal_per_mol": 5.30}